A distorted molecule: calculated positions (bohr) and forces (hartree/bohr, ±0.00018); atoms in the order of the SMILES, hydrogens last

O=C(O)Cc1nccc([C@@H]2CO2)n1

Energy above the relaxed shape: 0.0326 hartree

atom x y z Fx Fy Fz
O1 -0.001 -8.537 1.852 -0.0061 -0.0098 -0.0032
C2 -0.182 -6.360 2.470 0.0353 -0.0126 -0.0278
O3 -1.361 -5.677 4.488 -0.0214 0.0046 0.0283
C4 1.369 -4.405 0.984 -0.0158 0.0025 0.0112
C5 0.267 -1.726 0.859 0.0285 -0.0728 0.0539
N6 -0.738 -0.930 3.024 -0.0241 0.0401 -0.0004
C7 -1.620 1.455 2.862 -0.0108 0.0188 0.0360
C8 -1.402 2.939 0.662 -0.0149 0.0148 -0.0042
C9 -0.291 1.831 -1.452 0.0139 -0.0115 0.0334
C10 0.084 3.224 -3.865 0.0099 -0.0309 0.0456
C11 1.373 5.643 -3.919 0.0401 -0.0011 0.0142
O12 -1.224 5.403 -4.063 -0.0435 0.0463 -0.0112
N13 0.676 -0.547 -1.155 -0.0055 0.0568 -0.0870
H14 -1.283 -3.855 4.612 -0.0012 0.0114 0.0025
H15 3.232 -4.429 1.884 -0.0024 0.0060 0.0006
H16 1.609 -5.235 -0.851 0.0003 0.0030 -0.0093
H17 -2.520 2.331 4.698 0.0193 -0.0208 -0.0406
H18 -2.176 4.906 0.501 0.0079 -0.0238 0.0065
H19 0.097 2.080 -5.410 0.0026 -0.0313 -0.0448
H20 2.105 6.197 -2.067 -0.0016 0.0072 -0.0084
H21 2.495 6.137 -5.584 -0.0105 0.0029 0.0046